## Geometry and vibrations of CC/C=C/C=C\Br, C6H9Br, calculated (gas phase, Å, at the energy minimum)

Vibrational wavenumbers, cm⁻¹: 62, 78, 152, 202, 211, 286, 319, 440, 554, 561, 694, 699, 766, 863, 910, 937, 1008, 1026, 1099, 1107, 1128, 1221, 1293, 1296, 1336, 1355, 1388, 1423, 1482, 1508, 1515, 1630, 1702, 3021, 3043, 3047, 3117, 3124, 3133, 3150, 3189, 3236
Zero-point energy: 3.615 eV
Entropy at 298.15 K (vibrations below 60 cm^-1 counted as 60): 387.7 J/(mol K)
Rotational constants (GHz): 3.777, 0.653, 0.561

16
CC/C=C/C=C\Br
C 2.015 -0.846 -0.719
C 0.671 -1.234 -1.311
C -0.514 -0.561 -0.693
C -0.477 0.326 0.311
C -1.677 0.932 0.853
C -1.746 1.820 1.849
Br -0.239 2.480 2.768
H 2.198 0.223 -0.824
H 2.065 -1.093 0.341
H 2.820 -1.375 -1.225
H 0.530 -2.316 -1.233
H 0.664 -1.021 -2.384
H -1.483 -0.827 -1.106
H 0.467 0.619 0.752
H -2.623 0.639 0.410
H -2.671 2.236 2.211